A relaxed molecule: calculated positions (Å); atoms in the order of the SMILES, hydrogens last

C1: at (-0.270, 0.280, 3.029)
C2: at (-1.316, -0.134, 2.319)
C3: at (-2.294, 0.783, 1.666)
F4: at (-1.979, 2.099, 1.952)
S5: at (-2.408, 0.532, -0.117)
C6: at (-0.712, 0.630, -0.549)
C7: at (-0.190, -0.082, -1.547)
C8: at (1.217, 0.102, -2.013)
C9: at (1.946, -1.206, -2.171)
O10: at (1.446, -2.299, -2.161)
O11: at (3.267, -1.008, -2.362)
H12: at (-0.079, 1.331, 3.182)
H13: at (0.410, -0.433, 3.471)
H14: at (-1.508, -1.188, 2.161)
H15: at (-3.307, 0.603, 2.027)
H16: at (-0.125, 1.363, -0.007)
H17: at (-0.789, -0.822, -2.064)
H18: at (1.784, 0.743, -1.338)
H19: at (1.246, 0.588, -2.993)
H20: at (3.658, -1.882, -2.482)

Bonds of each atom but hydrogen, with their lengths:
C1: C2 1.330, H12 1.079, H13 1.080
C2: C1 1.330, C3 1.491, H14 1.083
C3: C2 1.491, F4 1.383, S5 1.804, H15 1.090
F4: C3 1.383
S5: C3 1.804, C6 1.753
C6: S5 1.753, C7 1.332, H16 1.084
C7: C6 1.332, C8 1.494, H17 1.083
C8: C7 1.494, C9 1.506, H18 1.090, H19 1.094
C9: C8 1.506, O10 1.202, O11 1.349
O10: C9 1.202
O11: C9 1.349, H20 0.965

Double bonds: C1=C2, C6=C7, C9=O10

C3 [C@@H]: H15, F4, S5 clockwise seen from C2
C6=C7 E: S5 and C8 on opposite sides

SMILES: C=C[C@@H](F)S/C=C/CC(=O)O